# Bond lengths and angles of N[C@H](Cc1cccs1)c1ccncc1, calculated (isolated molecules, atoms numbered as in the SMILES, hydrogens last)

bond,length (Å)
N1-C2,1.457
C2-C3,1.537
C3-C4,1.495
C4:C5,1.368
C5:C6,1.423
C6:C7,1.364
C7:S8,1.713
C2-C9,1.507
C9:C10,1.391
C10:C11,1.389
C11:N12,1.335
N12:C13,1.336
C13:C14,1.390
S8:C4,1.723
C14:C9,1.391

angle,value (degrees)
N1-C2-C3,108.7
N1-C2-C9,110.6
C3-C2-C9,109.5
C2-C3-C4,112.5
C3-C4-C5,128.2
C3-C4-S8,121.2
C5-C4-S8,110.5
C4-C5-C6,113.2
C5-C6-C7,112.4
C6-C7-S8,111.5
C7-S8-C4,92.4
C2-C9-C10,120.7
C2-C9-C14,121.9
C10-C9-C14,117.4